Calculated geometry (gas phase, Å, at the energy minimum):

C=C[C@@]12CC[C@H](CC(C)(C)C)C[C@@H]1C[C@H](COc1cnon1)CO2, C19H30N2O3

54
C=C[C@@]12CC[C@H](CC(C)(C)C)C[C@@H]1C[C@H](COc1cnon1)CO2 C19H30N2O3
C 4.289 0.142 0.225
C 3.336 -0.417 0.970
C 1.866 -0.537 0.654
C 1.033 0.013 1.810
C 1.029 1.533 1.879
C 0.480 2.152 0.589
C -1.037 1.954 0.419
C -1.920 3.152 0.810
C -1.659 3.595 2.248
C -1.678 4.326 -0.138
C -3.380 2.717 0.685
C 1.306 1.627 -0.589
C 1.456 0.103 -0.687
C 0.234 -0.641 -1.222
C 0.620 -2.089 -1.561
C -0.598 -2.968 -1.417
O -0.262 -4.281 -1.905
C -1.221 -5.188 -1.766
C -1.109 -6.557 -2.140
N -2.229 -7.151 -1.861
O -3.042 -6.193 -1.324
N -2.405 -4.970 -1.269
C 1.745 -2.537 -0.623
O 1.560 -1.949 0.650
H 5.317 0.142 0.557
H 4.082 0.618 -0.723
H 3.608 -0.880 1.913
H 1.410 -0.420 2.738
H 0.016 -0.365 1.687
H 0.443 1.856 2.739
H 2.051 1.891 2.036
H 0.671 3.227 0.633
H -1.369 1.088 0.999
H -1.261 1.722 -0.626
H -0.636 3.950 2.381
H -1.829 2.775 2.947
H -2.330 4.411 2.519
H -0.654 4.694 -0.078
H -2.342 5.156 0.109
H -1.874 4.033 -1.171
H -4.052 3.544 0.917
H -3.598 2.379 -0.330
H -3.601 1.898 1.369
H 2.307 2.055 -0.500
H 0.890 1.998 -1.529
H 2.257 -0.079 -1.410
H -0.161 -0.136 -2.105
H -0.562 -0.643 -0.474
H 0.973 -2.149 -2.594
H -1.444 -2.587 -1.991
H -0.897 -3.046 -0.369
H -0.280 -7.083 -2.578
H 1.726 -3.615 -0.475
H 2.726 -2.271 -1.028

Rotational constants (GHz): 0.337, 0.115, 0.093

C=C[C@@]12CC[C@H](NS(=O)(=O)C3CCCCC3)CO[C@@H]1CC2, C16H27NO3S

48
C=C[C@@]12CC[C@H](NS(=O)(=O)C3CCCCC3)CO[C@@H]1CC2 C16H27NO3S
C -1.058 -0.882 2.001
C 0.042 -1.633 1.920
C 0.253 -2.815 1.028
C -0.715 -2.925 -0.141
C -0.628 -1.755 -1.144
C 0.681 -0.969 -1.100
N 0.586 0.206 -1.962
S 1.241 1.626 -1.487
O 2.357 1.387 -0.620
O 1.401 2.400 -2.680
C -0.048 2.335 -0.483
C 0.475 3.609 0.178
C -0.609 4.219 1.064
C -1.886 4.485 0.276
C -2.387 3.210 -0.393
C -1.314 2.598 -1.290
C 1.916 -1.787 -1.465
O 1.920 -3.069 -0.871
C 1.726 -3.064 0.520
C 1.676 -4.492 1.068
C 0.383 -4.144 1.834
H -1.129 -0.079 2.721
H -1.918 -1.054 1.367
H 0.865 -1.414 2.596
H -1.734 -3.008 0.242
H -0.499 -3.860 -0.657
H -1.425 -1.035 -0.954
H -0.784 -2.131 -2.158
H 0.813 -0.580 -0.091
H 0.677 0.071 -2.959
H -0.240 1.576 0.285
H 0.755 4.319 -0.605
H 1.371 3.386 0.756
H -0.828 3.532 1.886
H -0.237 5.141 1.512
H -1.685 5.238 -0.492
H -2.656 4.896 0.931
H -2.670 2.486 0.378
H -3.283 3.413 -0.981
H -1.669 1.671 -1.740
H -1.071 3.286 -2.103
H 2.810 -1.219 -1.188
H 1.934 -1.963 -2.542
H 2.453 -2.410 1.015
H 2.529 -4.823 1.654
H 1.509 -5.190 0.251
H -0.456 -4.830 1.728
H 0.554 -3.960 2.893

Rotational constants (GHz): 0.521, 0.179, 0.155

C=C[C@@]12CC[C@@H](S(N)(=O)=O)C[C@H]1[C@@H]2[P@@](C)CC(C)(C)C, C15H28NO2PS

48
C=C[C@@]12CC[C@@H](S(N)(=O)=O)C[C@H]1[C@@H]2[P@@](C)CC(C)(C)C C15H28NO2PS
C -2.324 1.236 -1.599
C -1.206 0.509 -1.649
C -0.562 -0.182 -0.502
C -1.484 -0.566 0.630
C -2.387 -1.674 0.006
C -1.658 -2.781 -0.811
S -2.830 -3.709 -1.776
N -3.856 -4.324 -0.640
O -2.127 -4.814 -2.353
O -3.574 -2.799 -2.590
C -0.498 -2.334 -1.761
C 0.236 -1.422 -0.818
C 0.963 -0.111 -0.663
P 2.102 -0.024 0.761
C 3.583 -0.734 -0.064
C 2.609 1.756 0.700
C 1.787 2.748 1.536
C 1.920 2.423 3.023
C 0.315 2.706 1.137
C 2.338 4.151 1.282
H -2.690 1.742 -2.479
H -2.902 1.344 -0.692
H -0.677 0.453 -2.595
H -2.120 0.241 1.000
H -0.911 -0.948 1.475
H -2.961 -2.169 0.788
H -3.097 -1.188 -0.662
H -1.242 -3.522 -0.124
H -4.790 -3.961 -0.764
H -3.832 -5.334 -0.653
H 0.053 -3.215 -2.084
H -0.888 -1.822 -2.639
H 0.405 -1.972 0.108
H 1.261 0.460 -1.538
H 3.395 -1.779 -0.307
H 4.435 -0.688 0.614
H 3.831 -0.197 -0.981
H 3.645 1.776 1.056
H 2.631 2.080 -0.346
H 2.963 2.473 3.340
H 1.352 3.138 3.619
H 1.547 1.422 3.242
H -0.129 1.739 1.375
H -0.245 3.474 1.674
H 0.187 2.877 0.066
H 2.239 4.425 0.231
H 3.394 4.208 1.550
H 1.798 4.889 1.877

Rotational constants (GHz): 0.642, 0.135, 0.125